**Conformers of NS(=O)(=O)c1cnc[nH]1 (calculated, gas phase, atoms numbered as in the SMILES, hydrogens last, ±0.1 kcal/mol)**

conformer: shape, ΔE (kcal/mol)
1: H10-N1-S2-O3 -147°; N1-S2-C5-C6 -99°, 0.00
2: H10-N1-S2-O3 -47°; N1-S2-C5-C6 83°, 0.03
3: H10-N1-S2-O3 -129°; N1-S2-C5-C6 -180°, 2.86